## Computed tautomeric equilibria (gas phase, 298.15 K, machine-learned potential, ±2 kJ/mol)

tautomer A	tautomer B	ΔH (A to B) (kJ/mol)	ΔG (A to B) (kJ/mol)	B at equilibrium (%)
O=Cc1nc2cc(F)ccc2[nH]1	O=Cc1nc2ccc(F)cc2[nH]1	-1.7	-1.6	66
OC=C1N=c2ccc(F)cc2=N1	O=Cc1nc2ccc(F)cc2[nH]1	-96.9	-97.7	>99
O=CC1N=c2ccc(F)cc2=N1	O=Cc1nc2ccc(F)cc2[nH]1	-147.8	-145.1	>99